**Computed conformers (isolated molecules, atoms numbered as in the SMILES, hydrogens last, ±0.4 kJ/mol)**

c1cnc2ccc(Oc3cnc4nccnc4c3)nc2c1

conformer	shape	energy above the lowest (kJ/mol)
1	C6-C7-O8-C9 175°; C7-O8-C9-C10 -64°	0.0
2	C6-C7-O8-C9 -176°; C7-O8-C9-C10 65°	0.1
3	C6-C7-O8-C9 180°; C7-O8-C9-C10 180°	5.0

CC[C@]12S[C@H](S)NC[C@H]1CC[C@@H]2Cc1ccc(S)cc1SC

conformer	shape	energy above the lowest (kJ/mol)
1	C1-C2-C3-S4 72°; S4-C5-S6-H29 -45°; C11-C12-C13-C14 70°; C12-C13-C14-C15 -102°; C16-C17-S18-H43 -2°; C2 on C3 equatorial; C12 on C3 axial; S6 on C5 equatorial; C10 on C9 equatorial	0.0
2	C1-C2-C3-S4 -59°; S4-C5-S6-H29 29°; C11-C12-C13-C14 63°; C12-C13-C14-C15 70°; C16-C17-S18-H43 -7°; C2 on C3 axial; C12 on C3 equatorial; S6 on C5 axial; C10 on C9 axial	10.1
3	C1-C2-C3-S4 -58°; S4-C5-S6-H29 175°; C11-C12-C13-C14 65°; C12-C13-C14-C15 71°; C16-C17-S18-H43 -1°; C2 on C3 axial; C12 on C3 equatorial; S6 on C5 axial; C10 on C9 axial	11.2
4	C1-C2-C3-S4 179°; S4-C5-S6-H29 155°; C11-C12-C13-C14 67°; C12-C13-C14-C15 -99°; C16-C17-S18-H43 -6°	17.2
5	C1-C2-C3-S4 -56°; S4-C5-S6-H29 175°; C11-C12-C13-C14 67°; C12-C13-C14-C15 66°; C16-C17-S18-H43 -175°	18.1

CC[C@]12S[C@H](S)NC[C@@H]1CC[C@H]2Cc1ccc(S)cc1SC

conformer	shape	energy above the lowest (kJ/mol)
1	C1-C2-C3-S4 -51°; S4-C5-S6-H29 170°; C11-C12-C13-C14 -59°; C12-C13-C14-C15 -71°; C16-C17-S18-H43 -175°; C2 on C3 axial; C12 on C3 equatorial; S6 on C5 axial; C10 on C9 equatorial	0.0
2	C1-C2-C3-S4 -62°; S4-C5-S6-H29 167°; C11-C12-C13-C14 -140°; C12-C13-C14-C15 -109°; C16-C17-S18-H43 6°	3.9
3	C1-C2-C3-S4 -65°; S4-C5-S6-H29 -59°; C11-C12-C13-C14 -141°; C12-C13-C14-C15 -110°; C16-C17-S18-H43 -7°	6.6
4	C1-C2-C3-S4 -64°; S4-C5-S6-H29 -59°; C11-C12-C13-C14 -159°; C12-C13-C14-C15 -108°; C16-C17-S18-H43 176°	7.4
5	C1-C2-C3-S4 -59°; S4-C5-S6-H29 -59°; C11-C12-C13-C14 -60°; C12-C13-C14-C15 101°; C16-C17-S18-H43 178°	7.5